## Computed electron affinities of radicals (isolated molecules, 298.15 K, ±0.5 kcal/mol)

radical: anion; electron affinity (kcal/mol)
- [NH]c1ccc(CC(=N)B(O)O)cc1: N=C(Cc1ccc([NH-])cc1)B(O)O; 43.7
- [O]c1cccc(OP(=O)(O)O)c1: O=P(O)(O)Oc1cccc([O-])c1; 65.9
- C=CC(OC(C)=N)B([O])O: C=CC(OC(C)=N)B([O-])O; 72.4
- N=C(Cc1ccc(N)cc1)B([O])O: N=C(Cc1ccc(N)cc1)B([O-])O; 77.4
- [O]P(=O)(O)Oc1cccc(O)c1: O=P([O-])(O)Oc1cccc(O)c1; 110.2